# Enthalpies of isomers (calculated, gas phase, 298.15 K, from a machine-learned potential, ±0.2 kcal/mol)

## C6H11NO4

isomer: enthalpy above the lowest of these (kcal/mol)
O=[N+]([O-])[C@@H]1CCC[C@H](CO)O1: 2.1
O=[N+]([O-])[C@@H]1CCC[C@@H](CO)O1: 0.0

## C4H6ClNO2

O=C(O)[C@@H]1C[N@]1CCl: 2.7
O=C(O)[C@@H]1C[N@@]1CCl: 0.0